Calculated bond strengths of COS(=O)(=O)c1cccc(-c2ccccc2)c1 (gas phase, 298.15 K, ±3 kJ/mol)

| bond | radicals formed | bond dissociation enthalpy (kJ/mol) |
| --- | --- | --- |
| C-C | COS(=O)(=O)c1c[c]ccc1 + [c]1ccccc1 | 497.3 |
| C-H | COS(=O)(=O)c1[c]ccc(-c2ccccc2)c1 + [H] | 482.3 |
| C-H | COS(=O)(=O)c1[c]c(-c2ccccc2)ccc1 + [H] | 478.3 |
| C-H | COS(=O)(=O)c1c[c]cc(-c2ccccc2)c1 + [H] | 473.7 |
| C-H | COS(=O)(=O)c1cccc(-c2cc[c]cc2)c1 + [H] | 473.4 |
| C-H | COS(=O)(=O)c1cccc(-c2c[c]ccc2)c1 + [H] | 472.4 |
| C-H | COS(=O)(=O)c1cc[c]c(-c2ccccc2)c1 + [H] | 472.2 |
| C-H | COS(=O)(=O)c1cccc(-c2[c]cccc2)c1 + [H] | 471.4 |
| C-H | [CH2]OS(=O)(=O)c1cccc(-c2ccccc2)c1 + [H] | 420.5 |
| C-S | CO[S](=O)=O + [c]1cccc(-c2ccccc2)c1 | 372.5 |
| C-O | [CH3] + [O]S(=O)(=O)c1cccc(-c2ccccc2)c1 | 363.5 |
| O-S | C[O] + O=[S](=O)c1cccc(-c2ccccc2)c1 | 336.2 |